Calculated conformers (isolated molecules, atoms numbered as in the SMILES, hydrogens last, ±0.1 kcal/mol)

CC(C)Nc1ccc(C=O)cn1:

| conformer | shape | energy above the lowest (kcal/mol) |
| --- | --- | --- |
| 1 | C1-C2-N4-C5 -75°; C2-N4-C5-C6 173°; C7-C8-C9-O10 180° | 0.00 |
| 2 | C1-C2-N4-C5 -72°; C2-N4-C5-C6 -9°; C7-C8-C9-O10 -180° | 0.02 |
| 3 | C1-C2-N4-C5 -62°; C2-N4-C5-C6 177°; C7-C8-C9-O10 180° | 2.35 |

CC(C)Nc1cnns1:

| conformer | shape | energy above the lowest (kcal/mol) |
| --- | --- | --- |
| 1 | C1-C2-N4-C5 -167°; C2-N4-C5-C6 -159° | 0.00 |
| 2 | C1-C2-N4-C5 55°; C2-N4-C5-C6 -151° | 2.29 |
| 3 | C1-C2-N4-C5 71°; C2-N4-C5-C6 -14° | 2.93 |

CC(C)Nc1nc2ccncc2s1:

| conformer | shape | energy above the lowest (kcal/mol) |
| --- | --- | --- |
| 1 | C1-C2-N4-C5 -163°; C2-N4-C5-N6 11° | 0.00 |
| 2 | C1-C2-N4-C5 -73°; C2-N4-C5-N6 162° | 0.39 |
| 3 | C1-C2-N4-C5 -62°; C2-N4-C5-N6 -2° | 1.84 |
| 4 | C1-C2-N4-C5 -70°; C2-N4-C5-N6 -160° | 3.29 |